Enthalpies of homolysis (calculated, isolated molecules, 298.15 K, from a machine-learned potential, ±0.5 kcal/mol):

CC(C)(C)CSCS

| bond | radicals formed | enthalpy of homolysis (kcal/mol) |
| --- | --- | --- |
| C-H | [CH2]C(C)(C)CSCS + [H] | 102.1 |
| C-H | CC(C)(C)[CH]SCS + [H] | 94.0 |
| C-H | CC(C)(C)CS[CH]S + [H] | 89.9 |
| S-H | CC(C)(C)CSC[S] + [H] | 86.2 |
| C-C | [CH3] + C[C](C)CSCS | 85.5 |
| C-C | C[C](C)C + [CH2]SCS | 80.4 |
| C-S | [CH2]C(C)(C)C + [S]CS | 74.9 |
| C-S | [CH2]SCC(C)(C)C + [SH] | 67.2 |
| C-S | CC(C)(C)C[S] + [CH2]S | 66.6 |

CC(C)(C)CSCS(C)(=O)=O

| bond | radicals formed | enthalpy of homolysis (kcal/mol) |
| --- | --- | --- |
| C-H | [CH2]S(=O)(=O)CSCC(C)(C)C + [H] | 104.6 |
| C-H | [CH2]C(C)(C)CSCS(C)(=O)=O + [H] | 102.1 |
| C-H | CC(C)(C)[CH]SCS(C)(=O)=O + [H] | 95.0 |
| C-H | CC(C)(C)CS[CH]S(C)(=O)=O + [H] | 93.1 |
| C-C | [CH3] + C[C](C)CSCS(C)(=O)=O | 84.8 |
| C-C | C[C](C)C + [CH2]SCS(C)(=O)=O | 81.8 |
| C-S | [CH2]C(C)(C)C + CS(=O)(=O)C[S] | 77.5 |
| C-S | CC(C)(C)C[S] + [CH2]S(C)(=O)=O | 76.4 |
| C-S | CC(C)(C)CSC[S](=O)=O + [CH3] | 72.3 |
| C-S | [CH2]SCC(C)(C)C + C[S](=O)=O | 65.0 |